# Reaction enthalpies from bond strengths (computed, isolated molecules, 298.15 K, bond dissociation enthalpies in kJ/mol, ±2 kJ/mol)

O=[N+]([O-])C(F)c1nnns1 + hydrogen bromide (Br) → Brc1nnns1 + O=[N+]([O-])CF; broken C-C in O=[N+]([O-])C(F)c1nnns1 418, Br-H in hydrogen bromide (Br) 365; formed C-Br in Brc1nnns1 334, C-H in O=[N+]([O-])CF 414; ΔH 783 - 748 = 35 kJ/mol

O=[N+]([O-])C(O)Cc1cnoc1 + hydrogen ([H][H]) → c1cnoc1 + CC(O)[N+](=O)[O-]; broken C-C in O=[N+]([O-])C(O)Cc1cnoc1 472, H-H in hydrogen ([H][H]) 435; formed C-H in c1cnoc1 509, C-H in CC(O)[N+](=O)[O-] 434; ΔH 907 - 943 = -36 kJ/mol